# Conformers, computed (isolated molecules, atoms numbered as in the SMILES, hydrogens last, from a machine-learned potential, ±0.1 kcal/mol)

## C#C[C@H]1C[C@@H]1P(C)C

conformer: shape, relative energy (kcal/mol)
1: C4-C5-P6-C7 -163°, 0.00
2: C4-C5-P6-C7 -136°, 1.80
3: C4-C5-P6-C7 64°, 2.22

## C#C[C@H]1C[C@H]1[S@](C)=O

1: C4-C5-S6-C7 -89°, 0.00
2: C4-C5-S6-C7 138°, 0.36

## C#C[C@H]1C[C@H]1[S@@](C)=O

1: C4-C5-S6-C7 152°, 0.00
2: C4-C5-S6-C7 17°, 4.75

## C#C[C@H]1C[C@@H]1[S@](C)=O

1: C4-C5-S6-C7 80°, 0.00
2: C4-C5-S6-C7 -160°, 1.50